Geometry, computed (gas phase, Å, at the energy minimum):

28
C10H10N2O5S
C -0.31 0.79 -0.65
O -1.44 1.61 -0.71
H 0.30 -3.77 0.28
C -1.82 -0.57 0.83
O 0.31 3.68 -0.96
H 3.02 3.70 -1.76
C -0.71 -0.54 -0.01
H -1.13 2.51 -0.94
C 0.22 0.53 -2.02
O -1.03 -5.11 1.73
C -2.16 -1.76 1.47
C -0.27 -2.87 0.42
C 0.80 1.41 0.22
H 2.26 2.19 -2.33
H 0.91 -1.66 -0.89
C -1.38 -2.88 1.26
C 2.67 2.71 -1.47
O 2.00 3.61 0.86
H 1.66 0.74 0.32
H -3.02 -1.82 2.12
N 0.68 0.35 -3.06
H 0.38 1.59 1.21
H 3.47 2.15 -1.00
N -1.74 -4.13 1.94
O -2.71 -4.11 2.67
S 1.40 3.01 -0.29
C 0.06 -1.68 -0.22
H -2.42 0.31 0.96

Structure: CS(=O)(=O)C[C@@](O)(C#N)c1ccc([N+](=O)[O-])cc1

15
C4H7NO2S
C 0.48 0.32 0.35
O -0.38 -2.12 0.22
N 0.01 2.64 -0.77
H 1.36 -1.29 -0.11
S -1.03 -0.78 0.07
H -1.61 0.48 -1.86
H -1.91 -1.27 -2.03
H 0.71 -0.54 2.29
C 0.25 1.62 -0.29
O 1.54 -0.34 -0.26
H 1.57 0.99 2.06
H -0.24 -0.64 -2.16
H -0.19 0.99 2.30
C -1.21 -0.51 -1.69
C 0.65 0.46 1.86

Structure: C[S@@](=O)[C@@](C)(O)C#N

17
C4H8N2O2S
H -1.02 -0.15 1.92
H -1.18 1.01 -2.99
O 1.41 -0.24 -0.34
N 0.83 2.87 0.86
O -1.54 -1.03 -0.95
H 0.25 -2.41 2.10
N 0.13 -1.85 1.27
H 1.35 -1.18 -0.05
S -1.20 0.40 -0.73
C 0.66 1.75 0.63
C 0.36 0.36 0.32
C -0.41 0.99 -2.22
H -0.04 2.00 -2.04
H 0.39 0.31 -2.48
H -0.66 -2.18 0.73
H 0.69 -0.18 2.37
C -0.02 -0.44 1.59

Structure: C[S@@](=O)[C@@](O)(C#N)CN

17
C4H8N2O2S
C 1.82 1.38 0.23
S 0.62 0.64 1.35
H -1.51 -1.47 1.03
H -0.88 -1.13 -1.58
N 2.26 -1.91 -0.70
O -0.56 -1.71 1.16
N -2.19 -0.22 -0.23
C -0.86 -0.35 -0.81
H 2.69 0.74 0.14
H -2.91 -0.31 -0.93
H -0.47 0.56 -1.26
H 1.36 1.57 -0.74
O -0.56 1.54 1.33
H 2.09 2.32 0.70
H -2.27 0.67 0.24
C 1.29 -1.47 -0.25
C 0.09 -0.84 0.30

Structure: C[S@@](=O)[C@](O)(C#N)CN